## Computed acidities (isolated molecules, 298.15 K, ±1.9 kJ/mol)

### NC(CF)CCl

ion formed,atom,deprotonation enthalpy (kJ/mol)
[NH-]C(CF)CCl,N,1588.4

### CC(C)(N)CC1CC1

ion formed,atom,deprotonation enthalpy (kJ/mol)
CC(C)([NH-])CC1CC1,N,1644.1

### O=C(O)OCCCO

ion formed,atom,deprotonation enthalpy (kJ/mol)
O=C([O-])OCCCO,O,1378.2
O=C(O)OCCC[O-],O,1556.1

### CC(C)C1CCN(S)C1

ion formed,atom,deprotonation enthalpy (kJ/mol)
CC(C)C1CCN([S-])C1,S,1478.0

### CC(=O)N=CCC(=O)O

ion formed,atom,deprotonation enthalpy (kJ/mol)
CC(=O)N=CCC(=O)[O-],O,1386.6
[CH2-]C(=O)N=CCC(=O)O,C,1446.6

### CC(C=O)CCBr

ion formed,atom,deprotonation enthalpy (kJ/mol)
C[C-](C=O)CCBr,C,1484.9

### C=CC(CF)CCCO

ion formed,atom,deprotonation enthalpy (kJ/mol)
C=CC(CF)CCC[O-],O,1547.3